Calculated positions (Å), relaxed positions (Å), forces (eV/Å, ±0.009) and work on the way back, half of force times distance (eV), a distorted molecule. Atoms in the order of the SMILES, hydrogens last

CC/C=N/OC(=O)CS(C)(=O)=O

| atom | x (Å) | y (Å) | z (Å) | x0 (Å) | y0 (Å) | z0 (Å) | Fx (eV/Å) | Fy (eV/Å) | Fz (eV/Å) | work (eV) |
| --- | --- | --- | --- | --- | --- | --- | --- | --- | --- | --- |
| C1 | 3.740 | 0.956 | 1.127 | 3.751 | 1.041 | 1.144 | 1.061 | 5.624 | 1.006 | 0.253 |
| C2 | 2.624 | 1.590 | 2.003 | 2.624 | 1.590 | 2.003 | 0.144 | -0.810 | -0.342 | 0.000 |
| C3 | 1.267 | 1.456 | 1.400 | 1.267 | 1.456 | 1.400 | -0.061 | 0.024 | 0.036 | 0.000 |
| N4 | 1.135 | 0.904 | 0.260 | 1.135 | 0.904 | 0.260 | -0.020 | 0.011 | 0.044 | 0.000 |
| O5 | -0.252 | 0.943 | -0.093 | -0.252 | 0.943 | -0.093 | 0.012 | -0.011 | -0.012 | 0.000 |
| C6 | -0.564 | 0.021 | -1.027 | -0.564 | 0.021 | -1.027 | -0.045 | 0.019 | 0.011 | 0.000 |
| O7 | 0.174 | -0.794 | -1.499 | 0.174 | -0.794 | -1.499 | 0.022 | -0.011 | -0.008 | 0.000 |
| C8 | -2.026 | 0.146 | -1.378 | -2.026 | 0.146 | -1.378 | 0.005 | 0.016 | 0.024 | 0.000 |
| S9 | -2.983 | -1.177 | -0.644 | -2.983 | -1.177 | -0.644 | 0.029 | 0.006 | -0.002 | 0.000 |
| C10 | -2.427 | -2.623 | -1.483 | -2.427 | -2.623 | -1.483 | -0.009 | -0.017 | -0.002 | 0.000 |
| O11 | -4.347 | -0.936 | -1.002 | -4.347 | -0.936 | -1.002 | -0.013 | -0.002 | 0.002 | 0.000 |
| O12 | -2.598 | -1.271 | 0.732 | -2.598 | -1.271 | 0.732 | -0.006 | -0.001 | -0.003 | 0.000 |
| H13 | 4.703 | 1.161 | 1.657 | 4.703 | 1.161 | 1.657 | -0.670 | -0.539 | -0.428 | 0.000 |
| H14 | 3.600 | -0.016 | 0.936 | 3.600 | -0.016 | 0.936 | -0.531 | -3.490 | -0.670 | 0.000 |
| H15 | 3.802 | 1.559 | 0.190 | 3.802 | 1.559 | 0.190 | -0.081 | -0.781 | 0.498 | 0.000 |
| H16 | 2.783 | 2.649 | 2.224 | 2.783 | 2.649 | 2.224 | 0.223 | -0.074 | -0.157 | 0.000 |
| H17 | 2.598 | 1.090 | 2.975 | 2.598 | 1.090 | 2.975 | -0.059 | 0.029 | 0.041 | 0.000 |
| H18 | 0.398 | 1.825 | 1.940 | 0.398 | 1.825 | 1.940 | -0.010 | 0.010 | -0.021 | 0.000 |
| H19 | -2.159 | 0.097 | -2.455 | -2.159 | 0.097 | -2.455 | 0.000 | 0.002 | -0.006 | 0.000 |
| H20 | -2.473 | 1.054 | -0.978 | -2.473 | 1.054 | -0.978 | 0.006 | -0.018 | -0.011 | 0.000 |
| H21 | -2.961 | -3.448 | -1.016 | -2.961 | -3.448 | -1.016 | 0.009 | 0.010 | -0.006 | 0.000 |
| H22 | -1.354 | -2.724 | -1.350 | -1.354 | -2.724 | -1.350 | -0.002 | 0.002 | 0.004 | 0.000 |
| H23 | -2.690 | -2.544 | -2.534 | -2.690 | -2.544 | -2.534 | -0.004 | 0.000 | 0.005 | 0.000 |

Sum of the work: 0.253 eV. Energy above the relaxed shape: 0.237 eV